Distorted molecules: calculated positions (bohr) and forces (hartree/bohr, ±0.00018); atoms in the order of the SMILES, hydrogens last

O=C(O)[C@@H](NCF)c1ccc(C(F)(F)F)cc1

Energy above the relaxed shape: 0.2736 hartree

atom x y z Fx Fy Fz
O1 1.747 6.196 3.120 0.0136 -0.0224 -0.0412
C2 1.633 5.000 1.113 -0.0675 0.0917 0.0500
O3 0.172 5.756 -0.808 -0.0087 0.1034 0.0137
C4 2.435 2.605 0.527 0.0451 -0.1551 0.0806
N5 3.831 1.600 2.966 -0.0931 -0.0885 -0.0814
C6 5.432 -0.453 2.748 -0.1316 -0.0403 -0.0997
F7 7.028 0.185 1.041 0.0978 0.0115 -0.0731
C8 0.397 0.531 0.065 0.0980 0.0754 -0.2227
C9 -0.132 -0.249 -2.804 0.1449 0.1084 0.1077
C10 -2.025 -1.652 -3.379 0.0068 -0.0173 -0.1613
C11 -3.701 -2.657 -1.800 0.0435 0.0522 0.1429
C12 -5.376 -4.514 -2.540 -0.1526 0.1059 -0.0244
F13 -8.000 -4.058 -1.188 0.0530 -0.0018 -0.0219
F14 -6.000 -4.002 -4.956 -0.0011 -0.0242 -0.0013
F15 -5.042 -6.699 -2.083 0.0335 -0.1272 0.0140
C16 -3.211 -1.880 0.849 -0.0535 -0.0660 -0.0484
C17 -1.141 -0.445 1.479 -0.1128 -0.0403 0.1938
H18 -0.168 7.753 -0.290 0.0061 -0.0782 -0.0226
H19 3.626 2.503 -1.026 0.0263 0.0060 -0.0303
H20 4.418 2.795 3.988 0.0482 0.1183 0.0893
H21 6.287 -1.276 4.163 0.0387 -0.0242 0.0919
H22 4.274 -2.277 1.711 0.0205 0.0441 0.0313
H23 1.620 0.575 -3.829 -0.0459 -0.0217 -0.0060
H24 -1.916 -1.832 -5.660 -0.0202 -0.0119 0.0552
H25 -4.511 -2.674 2.307 0.0146 0.0116 -0.0133
H26 -0.987 0.065 3.563 -0.0034 -0.0095 -0.0227

Bond to hydrogen, length, relaxed length, force on H away from its neighbour:
O3–H18 2.091 1.825 -0.0813
C4–H19 1.960 2.072 0.0397
N5–H20 1.678 1.909 0.1555
C6–H21 1.847 2.052 0.0991
C6–H22 2.397 2.057 -0.0570
C9–H23 2.191 2.044 -0.0421
C10–H24 2.291 2.040 -0.0550
C16–H25 2.109 2.043 -0.0226
C17–H26 2.151 2.045 -0.0245

C=C[C@@H](N/C=C\CC(=O)O)C1CCC1

Energy above the relaxed shape: 0.1075 hartree

atom x y z Fx Fy Fz
C1 -1.287 3.807 5.164 0.0404 0.0224 0.0646
C2 -1.592 3.360 2.770 0.0349 -0.0528 0.0309
C3 -0.173 1.443 1.386 0.0558 -0.0010 0.0095
N4 -1.619 -0.645 0.420 0.0469 0.0313 -0.0907
C5 -2.841 -2.209 1.903 -0.0040 -0.0052 0.0314
C6 -3.860 -4.348 1.132 -0.0349 -0.0265 0.0685
C7 -3.943 -5.034 -1.479 -0.0014 -0.0629 -0.0583
C8 -1.263 -6.007 -2.435 -0.2364 -0.1220 0.0963
O9 0.256 -4.806 -3.092 0.2209 0.1829 -0.0960
O10 -1.066 -8.467 -2.239 -0.0446 -0.0391 0.0175
C11 1.260 2.879 -0.640 -0.0235 -0.0042 -0.0853
C12 3.438 4.698 -0.263 0.0017 0.0620 0.0785
C13 4.868 3.744 -2.463 0.0189 -0.0015 -0.0254
C14 3.182 1.407 -2.249 0.0400 -0.0467 0.0202
H15 -2.328 5.294 6.201 0.0042 -0.0130 -0.0090
H16 0.461 3.048 6.207 -0.0325 0.0067 -0.0155
H17 -3.046 4.043 1.856 -0.0746 0.0416 -0.0491
H18 1.422 0.647 2.629 -0.0187 0.0117 -0.0080
H19 -0.769 -1.469 -1.212 -0.0185 0.0189 0.0309
H20 -2.859 -1.510 3.782 -0.0086 -0.0048 0.0203
H21 -4.826 -5.511 2.690 0.0155 0.0161 -0.0327
H22 -4.511 -3.576 -2.817 0.0023 0.0087 0.0048
H23 -5.307 -6.662 -1.838 0.0172 0.0206 0.0073
H24 0.582 -8.930 -2.597 0.0411 -0.0111 -0.0105
H25 -0.013 3.746 -2.295 0.0122 -0.0144 0.0430
H26 3.016 6.844 -0.345 0.0042 -0.0348 0.0112
H27 4.379 4.188 1.673 -0.0123 0.0136 -0.0341
H28 4.562 4.957 -4.167 -0.0024 -0.0147 0.0115
H29 6.931 3.479 -2.281 -0.0112 0.0007 0.0011
H30 2.772 0.449 -3.954 -0.0165 -0.0090 -0.0176
H31 4.209 -0.121 -1.037 -0.0160 0.0267 -0.0152

Bond to hydrogen, length, relaxed length, force on H away from its neighbour:
C1–H15 2.091 2.043 -0.0158
C1–H16 2.172 2.046 -0.0359
C2–H17 1.848 2.051 0.0983
C3–H18 2.173 2.080 -0.0226
N4–H19 2.016 1.912 -0.0405
C5–H20 2.005 2.045 0.0174
C6–H21 2.171 2.038 -0.0390
C7–H22 2.059 2.063 0.0024
C7–H23 2.154 2.053 -0.0277
O10–H24 1.749 1.826 0.0438
C11–H25 2.261 2.065 -0.0439
C12–H26 2.189 2.053 -0.0354
C12–H27 2.212 2.063 -0.0382
C13–H28 2.114 2.059 -0.0174
C13–H29 2.088 2.054 -0.0111
C14–H30 1.998 2.055 0.0227
C14–H31 2.204 2.062 -0.0343